**Bond lengths and angles (calculated, isolated molecules, atoms numbered as in the SMILES, hydrogens last)**

COC(=O)[C@H]1CC[C@@H](Br)[C@@H](SC)C1

bond: length (Å)
C1-O2: 1.432
O2-C3: 1.345
C3=O4: 1.204
C3-C5: 1.509
C5-C6: 1.522
C6-C7: 1.523
C7-C8: 1.521
C8-Br9: 1.964
C8-C10: 1.522
C10-S11: 1.813
S11-C12: 1.802
C10-C13: 1.524
C13-C5: 1.536

angle: value (degrees)
C1-O2-C3: 114.5
O2-C3-O4: 123.3
O2-C3-C5: 111.0
O4-C3-C5: 125.7
C3-C5-C6: 111.5
C3-C5-C13: 109.9
C6-C5-C13: 110.7
C5-C6-C7: 110.6
C6-C7-C8: 112.8
C7-C8-Br9: 109.7
C7-C8-C10: 111.2
Br9-C8-C10: 110.9
C8-C10-S11: 110.6
C8-C10-C13: 112.2

COC(=O)[C@H]1CC[C@H](C(C)=O)[C@@H](CN)C1

bond: length (Å)
C1-O2: 1.431
O2-C3: 1.345
C3=O4: 1.205
C3-C5: 1.508
C5-C6: 1.532
C6-C7: 1.521
C7-C8: 1.536
C8-C9: 1.522
C9-C10: 1.503
C9=O11: 1.214
C8-C12: 1.531
C12-C13: 1.525
C13-N14: 1.461
C12-C15: 1.527
C15-C5: 1.520

angle: value (degrees)
C1-O2-C3: 114.4
O2-C3-O4: 123.1
O2-C3-C5: 111.2
O4-C3-C5: 125.6
C3-C5-C6: 109.9
C3-C5-C15: 111.1
C6-C5-C15: 110.0
C5-C6-C7: 109.9
C6-C7-C8: 112.6
C7-C8-C9: 106.3
C7-C8-C12: 111.4
C9-C8-C12: 111.9
C8-C9-C10: 117.0
C8-C9-O11: 120.5

COC(=O)[C@H]1CC[C@H](C(C)C)[C@@H]([N+](=O)[O-])C1

bond: length (Å)
C1-O2: 1.433
O2-C3: 1.343
C3=O4: 1.204
C3-C5: 1.509
C5-C6: 1.533
C6-C7: 1.524
C7-C8: 1.530
C8-C9: 1.538
C9-C10: 1.526
C9-C11: 1.525
C8-C12: 1.528
C12-N13: 1.502
N13=O14: 1.223
N13-O15: 1.221
C12-C16: 1.521
C16-C5: 1.522

angle: value (degrees)
C1-O2-C3: 114.4
O2-C3-O4: 123.5
O2-C3-C5: 111.0
O4-C3-C5: 125.5
C3-C5-C6: 110.0
C3-C5-C16: 110.6
C6-C5-C16: 110.6
C5-C6-C7: 110.7
C6-C7-C8: 111.8
C7-C8-C9: 114.2
C7-C8-C12: 107.6
C9-C8-C12: 112.9
C8-C9-C10: 113.8
C8-C9-C11: 110.9

COC(=O)[C@H]1CC[C@@H](C(C)C)[C@H]([N+](=O)[O-])C1

bond: length (Å)
C1-O2: 1.433
O2-C3: 1.342
C3=O4: 1.206
C3-C5: 1.515
C5-C6: 1.532
C6-C7: 1.524
C7-C8: 1.531
C8-C9: 1.538
C9-C10: 1.526
C9-C11: 1.525
C8-C12: 1.529
C12-N13: 1.503
N13=O14: 1.222
N13-O15: 1.223
C12-C16: 1.523
C16-C5: 1.525

angle: value (degrees)
C1-O2-C3: 114.4
O2-C3-O4: 123.1
O2-C3-C5: 111.3
O4-C3-C5: 125.6
C3-C5-C6: 111.2
C3-C5-C16: 111.3
C6-C5-C16: 110.7
C5-C6-C7: 111.1
C6-C7-C8: 111.3
C7-C8-C9: 114.2
C7-C8-C12: 107.8
C9-C8-C12: 112.8
C8-C9-C10: 113.7
C8-C9-C11: 110.9

COC(=O)[C@H]1CC[C@H](C)[C@H](Cl)C1

bond: length (Å)
C1-O2: 1.431
O2-C3: 1.343
C3=O4: 1.206
C3-C5: 1.507
C5-C6: 1.535
C6-C7: 1.524
C7-C8: 1.525
C8-C9: 1.520
C8-C10: 1.525
C10-Cl11: 1.809
C10-C12: 1.518
C12-C5: 1.522

angle: value (degrees)
C1-O2-C3: 114.4
O2-C3-O4: 123.2
O2-C3-C5: 111.3
O4-C3-C5: 125.5
C3-C5-C6: 109.5
C3-C5-C12: 110.4
C6-C5-C12: 110.8
C5-C6-C7: 110.9
C6-C7-C8: 112.0
C7-C8-C9: 112.0
C7-C8-C10: 111.0
C9-C8-C10: 112.9
C8-C10-Cl11: 110.9
C8-C10-C12: 112.0

COC(=O)[C@H]1CC[C@@H](C)[C@H](Cl)C1

bond: length (Å)
C1-O2: 1.432
O2-C3: 1.343
C3=O4: 1.206
C3-C5: 1.507
C5-C6: 1.535
C6-C7: 1.525
C7-C8: 1.530
C8-C9: 1.528
C8-C10: 1.528
C10-Cl11: 1.808
C10-C12: 1.520
C12-C5: 1.523

angle: value (degrees)
C1-O2-C3: 114.5
O2-C3-O4: 123.2
O2-C3-C5: 111.2
O4-C3-C5: 125.5
C3-C5-C6: 109.3
C3-C5-C12: 110.6
C6-C5-C12: 110.7
C5-C6-C7: 110.6
C6-C7-C8: 112.6
C7-C8-C9: 112.3
C7-C8-C10: 110.8
C9-C8-C10: 110.1
C8-C10-Cl11: 109.5
C8-C10-C12: 113.3